Calculated electron affinities of radicals (gas phase, 298.15 K, ±2 kJ/mol):

radical: anion; electron affinity (kJ/mol)
[NH]N1CCOC(C2CC2)C1: [NH-]N1CCOC(C2CC2)C1; 30
N#CCCc1cccc(C[NH])c1: N#CCCc1cccc(C[NH-])c1; 117
CS(=O)(=O)C1CCC(=O)C([NH])C1: CS(=O)(=O)C1CCC(=O)C([NH-])C1; 143
[NH]CNC(=O)C(N)CF: [NH-]CNC(=O)C(N)CF; 147
CS(=O)(=O)C1CCC(=O)[C](N)C1: CS(=O)(=O)C1CCC(=O)[C-](N)C1; 147
NCNC(=O)[C](N)CF: NCNC(=O)[C-](N)CF; 163
N#C[CH]Cc1cccc(CN)c1: N#C[CH-]Cc1cccc(CN)c1; 167
[CH2]C(=O)Nc1cocc1CN: [CH2-]C(=O)Nc1cocc1CN; 168
[NH]C(CF)C(=O)NCN: [NH-]C(CF)C(=O)NCN; 171
C=CC=CC(=C)C[O]: C=CC=CC(=C)C[O-]; 205
O=C(O)[CH]C(CCC(F)(F)F)c1ccccc1: O=C(O)[CH-]C(CCC(F)(F)F)c1ccccc1; 208
CS(=O)(=O)[C]1CCC(=O)C(N)C1: CS(=O)(=O)[C-]1CCC(=O)C(N)C1; 216
CS(=O)(=O)C1C[CH]C(=O)C(N)C1: CS(=O)(=O)C1C[CH-]C(=O)C(N)C1; 221
COCC(Cl)C[O]: COCC(Cl)C[O-]; 231
[CH2]S(=O)(=O)C1CCC(=O)C(N)C1: [CH2-]S(=O)(=O)C1CCC(=O)C(N)C1; 249
CC(=O)[N]c1cocc1CN: CC(=O)[N-]c1cocc1CN; 263
[C]#CC1CCCC(C(C)(C)C)C1: [C-]#CC1CCCC(C(C)(C)C)C1; 287
NC[N]C(=O)C(N)CF: NC[N-]C(=O)C(N)CF; 316
[O]B(O)CCC(Br)CCl: [O-]B(O)CCC(Br)CCl; 344
[O]C(=O)CC(CCC(F)(F)F)c1ccccc1: O=C([O-])CC(CCC(F)(F)F)c1ccccc1; 363